# Isomers, calculated (gas phase, 298.15 K)

## C4H2FN3O2 (±0.02 eV)

isomer: relative enthalpy (eV)
O=[N+]([O-])c1cnc(F)nc1: 0.000
O=[N+]([O-])c1ccnc(F)n1: 0.007
O=[N+]([O-])c1nccc(F)n1: 0.150
O=[N+]([O-])c1cnc(F)cn1: 0.307
O=[N+]([O-])c1ncc(F)cn1: 0.514
O=[N+]([O-])c1ccc(F)nn1: 1.152

## C6H10O3S (±0.009 eV)

C1OC[C@@H]2OCSC[C@H]2O1: 0.000
C1OC[C@@H]2OCSC[C@@H]2O1: 0.122

## C11H15NS (±0.02 eV)

C=Cc1cc(SC)cc(C(C)C)n1: 0.000
CSC/C=N/CCc1ccccc1: 0.204
CSc1cccc(/C=C/CCN)c1: 0.265
C=C(C)/C=C/N(C)Cc1cccs1: 1.095

## C20H31NO3 (±0.015 eV)

C[C@@H](CC(=O)O)[C@@H]1C[C@@H](C(=O)[C@]23CCCC[C@H]2CC3)C[C@@H]2NC[C@H]12: 0.000
C[C@@H](CC(=O)O)[C@@H]1C[C@@H](C(=O)[C@]23CCCC[C@H]2CC3)C[C@@H]2NC[C@@H]12: 0.289
C[C@@H](CC(=O)O)[C@@H]1C[C@@H](C(=O)[C@@]23CCCC[C@@H]2CC3)C[C@H]2NC[C@H]12: 0.383
C[C@@H](CC(=O)O)[C@@H]1C[C@@H](C(=O)[C@]23CCCC[C@@H]2CC3)C[C@@H]2NC[C@@H]12: 0.743

## C8H14O3 (±0.009 eV)

CO[C@@H]1C[C@@H](CO)CCC1=O: 0.000
CO[C@@H]1C[C@H](CO)CCC1=O: 0.008

## C8H17N (±0.008 eV)

CCC/C=N/CC(C)C: 0.000
CCC/C=N\CC(C)C: 0.140

## C18H31BrN2O (±0.014 eV)

C[C@@H]1C[C@H]2CNC[C@H](N(C)[C@@H]3CC[C@@H](C=O)C3)C[C@H]2C[C@@H]1Br: 0.000
C[C@@H]1C[C@@H]2CNC[C@H](N(C)[C@@H]3CC[C@@H](C=O)C3)C[C@H]2C[C@H]1Br: 0.014
C[C@@H]1C[C@H]2CNC[C@@H](N(C)[C@@H]3CC[C@@H](C=O)C3)C[C@H]2C[C@H]1Br: 0.050
C[C@@H]1C[C@H]2CNC[C@@H](N(C)[C@H]3CC[C@H](C=O)C3)C[C@H]2C[C@@H]1Br: 0.058

## C7H14N2O2 (±0.009 eV)

CC(C)[C@@H]1CN[C@@H]([N+](=O)[O-])C1: 0.000
CC(C)[C@@H]1CN[C@H]([N+](=O)[O-])C1: 0.009